Bond dissociation enthalpies, calculated (gas phase, 298.15 K, ±2 kJ/mol):

C=C=CC[SiH3]:

bond	radicals formed	bond dissociation enthalpy (kJ/mol)
C-Si	[CH2]C=C=C + [SiH3]	308
C-C	[CH]=C=C + [CH2][SiH3]	323
C-H	C=C=C[CH][SiH3] + [H] (hydrogen atom)	361
C-H	C=C=[C]C[SiH3] + [H] (hydrogen atom)	363
C-H	[CH]=C=CC[SiH3] + [H] (hydrogen atom)	371
Si-H	C=C=CC[SiH2] + [H] (hydrogen atom)	386

O=COCc1ccco1:

bond	radicals formed	bond dissociation enthalpy (kJ/mol)
C-O	[O]C=O + [CH2]c1ccco1	314
C-H	O=CO[CH]c1ccco1 + [H] (hydrogen atom)	361
C-H	O=[C]OCc1ccco1 + [H] (hydrogen atom)	413
C-O	[CH]=O (formyl radical) + [O]Cc1ccco1	421
C-C	[CH2]OC=O + [c]1ccco1	462
C-H	O=COCc1cc[c]o1 + [H] (hydrogen atom)	501
C-H	O=COCc1c[c]co1 + [H] (hydrogen atom)	502
C-H	O=COCc1[c]cco1 + [H] (hydrogen atom)	505

NCCB(O)O:

bond	radicals formed	bond dissociation enthalpy (kJ/mol)
C-C	[CH2]N + [CH2]B(O)O	345
C-N	[NH2] (amino radical) + [CH2]CB(O)O	372
C-H	N[CH]CB(O)O + [H] (hydrogen atom)	391
C-H	NC[CH]B(O)O + [H] (hydrogen atom)	400
N-H	[NH]CCB(O)O + [H] (hydrogen atom)	422
C-B	[CH2]CN + O[B]O	453
O-H	NCCB([O])O + [H] (hydrogen atom)	481
B-O	NCC[B]O + [OH] (hydroxyl radical)	628

CC1CCN([N+](=O)[O-])C(=O)C1:

bond	radicals formed	bond dissociation enthalpy (kJ/mol)
N-N	CC1CC[N]C(=O)C1 + O=[N+][O-]	188
C-C	[CH3] (methyl radical) + O=C1C[CH]CCN1[N+](=O)[O-]	376
C-H	CC1[CH]C(=O)N([N+](=O)[O-])CC1 + [H] (hydrogen atom)	394
C-H	CC1C[CH]N([N+](=O)[O-])C(=O)C1 + [H] (hydrogen atom)	399
C-H	C[C]1CCN([N+](=O)[O-])C(=O)C1 + [H] (hydrogen atom)	408
C-H	CC1[CH]CN([N+](=O)[O-])C(=O)C1 + [H] (hydrogen atom)	423
C-H	[CH2]C1CCN([N+](=O)[O-])C(=O)C1 + [H] (hydrogen atom)	428

CNS(=O)(=O)c1cccc([N+](=O)[O-])c1:

bond	radicals formed	bond dissociation enthalpy (kJ/mol)
C-N	CNS(=O)(=O)c1c[c]ccc1 + O=[N+][O-]	298
N-S	C[NH] + O=[N+]([O-])c1cccc([S](=O)=O)c1	313
C-S	CN[S](=O)=O + O=[N+]([O-])c1c[c]ccc1	348
C-N	[CH3] (methyl radical) + [NH]S(=O)(=O)c1cccc([N+](=O)[O-])c1	371
C-H	[CH2]NS(=O)(=O)c1cccc([N+](=O)[O-])c1 + [H] (hydrogen atom)	399
N-H	C[N]S(=O)(=O)c1cccc([N+](=O)[O-])c1 + [H] (hydrogen atom)	420
C-H	CNS(=O)(=O)c1c[c]cc([N+](=O)[O-])c1 + [H] (hydrogen atom)	477
C-H	CNS(=O)(=O)c1[c]ccc([N+](=O)[O-])c1 + [H] (hydrogen atom)	482
C-H	CNS(=O)(=O)c1cc[c]c([N+](=O)[O-])c1 + [H] (hydrogen atom)	485
C-H	CNS(=O)(=O)c1[c]c([N+](=O)[O-])ccc1 + [H] (hydrogen atom)	490

O=CCNC(=O)OCF:

bond	radicals formed	bond dissociation enthalpy (kJ/mol)
C-C	[CH]=O (formyl radical) + [CH2]NC(=O)OCF	321
C-H	O=C[CH]NC(=O)OCF + [H] (hydrogen atom)	332
C-N	[CH2]C=O + [NH]C(=O)OCF	375
C-H	O=[C]CNC(=O)OCF + [H] (hydrogen atom)	376
C-O	O=[C]NCC=O + [O]CF	393
C-O	[O]C(=O)NCC=O + [CH2]F	393
C-H	O=CCNC(=O)O[CH]F + [H] (hydrogen atom)	422
C-N	[NH]CC=O + O=[C]OCF	427
N-H	O=CC[N]C(=O)OCF + [H] (hydrogen atom)	464
C-F	[CH2]OC(=O)NCC=O + [F] (fluorine atom)	479

C=CCNC(=O)NCC(C)=O:

bond	radicals formed	bond dissociation enthalpy (kJ/mol)
C-N	[CH2]C=C (allyl radical) + CC(=O)CNC([NH])=O	319
C-H	C=C[CH]NC(=O)NCC(C)=O + [H] (hydrogen atom)	329
C-C	[CH2]NC(=O)NCC=C + C[C]=O (acetyl radical)	332
C-H	C=CCNC(=O)N[CH]C(C)=O + [H] (hydrogen atom)	334
C-N	C=CCNC([NH])=O + [CH2]C(C)=O	361
C-C	C=CCNC(=O)NC[C]=O + [CH3] (methyl radical)	361
C-C	[CH]=C (vinyl radical) + [CH2]NC(=O)NCC(C)=O	392
C-N	C=CC[NH] + CC(=O)CN[C]=O	397
C-N	C=CCN[C]=O + CC(=O)C[NH]	397
C-H	[CH2]C(=O)CNC(=O)NCC=C + [H] (hydrogen atom)	403
N-H	C=CC[N]C(=O)NCC(C)=O + [H] (hydrogen atom)	429
N-H	C=CCNC(=O)[N]CC(C)=O + [H] (hydrogen atom)	434
C-H	C=[C]CNC(=O)NCC(C)=O + [H] (hydrogen atom)	458
C-H	[CH]=CCNC(=O)NCC(C)=O + [H] (hydrogen atom)	466

C=CC(NC=CC(C)(C)C)C1CCC1:

bond	radicals formed	bond dissociation enthalpy (kJ/mol)
C-N	C=C[CH]C1CCC1 + CC(C)(C)C=C[NH]	237
C-C	C=C[CH]NC=CC(C)(C)C + [CH]1CCC1	287
C-C	C=CC(NC=C[C](C)C)C1CCC1 + [CH3] (methyl radical)	302
C-H	C=C[C](NC=CC(C)(C)C)C1CCC1 + [H] (hydrogen atom)	323
N-H	C=CC([N]C=CC(C)(C)C)C1CCC1 + [H] (hydrogen atom)	350
C-C	[CH]=C (vinyl radical) + CC(C)(C)C=CN[CH]C1CCC1	384
C-H	C=CC(NC=CC(C)(C)C)[C]1CCC1 + [H] (hydrogen atom)	412
C-C	[CH]=CNC(C=C)C1CCC1 + C[C](C)C (tert-butyl radical)	412
C-N	C=CC([NH])C1CCC1 + [CH]=CC(C)(C)C	413
C-H	C=CC(NC=CC(C)(C)C)C1C[CH]C1 + [H] (hydrogen atom)	418
C-H	C=CC(NC=CC(C)(C)C)C1[CH]CC1 + [H] (hydrogen atom)	420
C-H	[CH2]C(C)(C)C=CNC(C=C)C1CCC1 + [H] (hydrogen atom)	425
C-H	C=CC(N[C]=CC(C)(C)C)C1CCC1 + [H] (hydrogen atom)	442
C-H	C=[C]C(NC=CC(C)(C)C)C1CCC1 + [H] (hydrogen atom)	453
C-H	C=CC(NC=[C]C(C)(C)C)C1CCC1 + [H] (hydrogen atom)	456
C-H	[CH]=CC(NC=CC(C)(C)C)C1CCC1 + [H] (hydrogen atom)	464